**Vibrations of Nc1ccc([C@@H]2C=C[C@H](B(O)O)C=C2)cc1, C12H14BNO2, computed (isolated molecules, harmonic)**

Frequencies (harmonic, cm-1): 24, 39, 66, 81, 103, 147, 193, 224, 264, 271, 332, 359, 388, 398, 418, 452, 486, 536, 560, 578, 584, 594, 622, 645, 653, 674, 691, 737, 760, 825, 832, 840, 848, 879, 910, 921, 953, 980, 991, 997, 1000, 1006, 1032, 1037, 1052, 1091, 1103, 1144, 1168, 1183, 1197, 1218, 1222, 1265, 1304, 1332, 1343, 1353, 1360, 1365, 1398, 1438, 1441, 1471, 1554, 1632, 1656, 1672, 1673, 1719, 3000, 3032, 3146, 3154, 3162, 3167, 3168, 3176, 3179, 3184, 3565, 3666, 3813, 3850
Zero-point energy: 6.667 eV
Entropy at 298.15 K (vibrations below 60 cm^-1 counted as 60): 499.4 J/(mol K)
Rotational constants (GHz): 1.043, 0.308, 0.266